Relaxed molecules, calculated positions (Å). Atoms in the order of the SMILES, hydrogens last

C1: at (-1.591, -4.755, 2.472)
C2: at (-0.934, -3.503, 2.114)
C3: at (-0.393, -2.471, 1.807)
C4: at (0.248, -1.227, 1.414)
C5: at (-0.061, -0.819, -0.008)
O6: at (-0.767, -1.427, -0.775)
C7: at (0.610, 0.473, -0.483)
O8: at (1.447, 1.024, 0.186)
C9: at (0.163, 0.964, -1.843)
O10: at (0.799, 2.184, -2.171)
C11: at (0.349, 3.248, -1.465)
C12: at (1.142, 4.475, -1.785)
O13: at (-0.568, 3.175, -0.691)
H14: at (-2.276, -4.607, 3.304)
H15: at (-0.858, -5.506, 2.761)
H16: at (-2.159, -5.141, 1.628)
H17: at (1.334, -1.281, 1.511)
H18: at (-0.052, -0.399, 2.061)
H19: at (-0.921, 1.061, -1.850)
H20: at (0.453, 0.241, -2.602)
H21: at (1.184, 4.623, -2.861)
H22: at (2.160, 4.335, -1.427)
H23: at (0.692, 5.332, -1.298)

Bonds of each atom but hydrogen, with their lengths:
C1: C2 1.459, H14 1.088, H15 1.088, H16 1.088
C2: C1 1.459, C3 1.205
C3: C2 1.205, C4 1.454
C4: C3 1.454, C5 1.511, H17 1.092, H18 1.093
C5: C4 1.511, O6 1.207, C7 1.531
O6: C5 1.207
C7: C5 1.531, O8 1.205, C9 1.513
O8: C7 1.205
C9: C7 1.513, O10 1.414, H19 1.088, H20 1.088
O10: C9 1.414, C11 1.354
C11: O10 1.354, C12 1.496, O13 1.202
C12: C11 1.496, H21 1.087, H22 1.088, H23 1.084
O13: C11 1.202

Double bonds: C5=O6, C7=O8, C11=O13
Triple bond: C2#C3

SMILES: CC#CCC(=O)C(=O)COC(C)=O

S1: at (-0.324, -0.583, -1.819)
C2: at (-0.301, 0.464, -0.382)
C3: at (0.095, 0.019, 0.947)
O4: at (0.947, 0.864, 0.156)
H5: at (0.496, -1.514, -1.321)
H6: at (-1.032, 1.258, -0.481)
H7: at (0.448, -0.997, 1.073)
H8: at (-0.329, 0.489, 1.826)

Bonds of each atom but hydrogen, with their lengths:
S1: C2 1.778, H5 1.337
C2: S1 1.778, C3 1.456, O4 1.417, H6 1.084
C3: C2 1.456, O4 1.437, H7 1.083, H8 1.083
O4: C2 1.417, C3 1.437

SMILES: S[C@H]1CO1

C1: at (1.944, 2.378, -2.507)
C2: at (1.144, 1.394, -2.094)
C3: at (1.244, 0.731, -0.756)
C4: at (0.111, 1.223, 0.159)
O5: at (0.227, 2.617, 0.400)
C6: at (0.185, 0.566, 1.498)
C7: at (-0.287, -0.644, 1.840)
C8: at (-1.010, -1.526, 0.923)
O9: at (-1.132, -1.353, -0.278)
C10: at (-1.656, -2.766, 1.568)
N11: at (-2.360, -3.497, 0.686)
O12: at (-1.517, -3.020, 2.749)
H13: at (2.766, 2.724, -1.893)
H14: at (1.809, 2.846, -3.471)
H15: at (0.329, 1.066, -2.731)
H16: at (2.199, 0.969, -0.284)
H17: at (1.157, -0.349, -0.859)
H18: at (-0.844, 0.992, -0.319)
H19: at (0.377, 3.042, -0.450)
H20: at (0.683, 1.161, 2.255)
H21: at (-0.180, -1.005, 2.851)
H22: at (-2.810, -4.338, 0.991)
H23: at (-2.382, -3.210, -0.276)

Bonds of each atom but hydrogen, with their lengths:
C1: C2 1.334, H13 1.083, H14 1.080
C2: C1 1.334, C3 1.497, H15 1.085
C3: C2 1.497, C4 1.537, H16 1.092, H17 1.088
C4: C3 1.537, O5 1.419, C6 1.493, H18 1.093
O5: C4 1.419, H19 0.962
C6: C4 1.493, C7 1.343, H20 1.084
C7: C6 1.343, C8 1.463, H21 1.079
C8: C7 1.463, O9 1.220, C10 1.540
O9: C8 1.220
C10: C8 1.540, N11 1.345, O12 1.216
N11: C10 1.345, H22 1.001, H23 1.004
O12: C10 1.216

Double bonds: C1=C2, C6=C7, C8=O9, C10=O12

SMILES: C=CC[C@H](O)/C=C\C(=O)C(N)=O